Isomers (computed, gas phase, 298.15 K)

C15H28N2O2S (±0.9 kcal/mol):

isomer: ΔH relative to the lowest isomer listed (kcal/mol)
CO[C@]1(CS[C@@H]2CCCCN2)CCN[C@H](CC(C)=O)C1: 0.0
CCOC[C@](C)(CCO)[C@H]1C[C@](C)(N(C)C#N)CCS1: 5.5
CN[C@H]1CO[C@]2(CN)C[C@@]3(C)SCCCC[C@@]23[C@H](O)C1: 16.4

C7H12O2S (±0.5 kcal/mol):

O=C1CC[C@H](S)C[C@@H]1CO: 0.0
CS[C@H]1C[C@H](C(C)=O)CO1: 11.3
COC(=O)C/C=C/CSC: 12.0
C=CCCSCOC(C)=O: 12.9
C1CO[C@H]2CSCO[C@@H]2C1: 13.9
C=CCOC(=S)CCCO: 29.7
C=C(C)C/C=C/S(C)(=O)=O: 33.7
C=CCOC/C=C/[S@](C)=O: 61.4

C7H8BrF3O (±0.2 kcal/mol):

FC(F)(F)O[C@H]1C=CCC[C@@H]1Br: 0.0
FC(F)(F)O[C@H]1C=CCC[C@H]1Br: 1.6

C3H8FNO2S (±0.4 kcal/mol):

CS(=O)(=O)C[C@H](N)F: 0.0
CCNS(=O)(=O)CF: 13.1

C11H12N2O (±0.2 kcal/mol):

N#Cc1ccc(/C=C(\O)CCN)cc1: 0.0
N#Cc1ccc(/C=C(/O)CCN)cc1: 3.1

C5H10N2O (±0.18 kcal/mol):

C1C[C@H]2ONC[C@H]2N1: 0.0
C1C[C@H]2ONC[C@@H]2N1: 18.4